Conformers (calculated, gas phase, atoms numbered as in the SMILES, hydrogens last, machine-learned potential, ±0.4 kJ/mol):

**O=C(N[C@H]1CCSC1)c1ccc(S(=O)(=O)Nc2ccncn2)nn1**

conformer: shape, energy above the lowest (kJ/mol)
1: O1-C2-N3-C4 2°; C2-N3-C4-C5 83°; O1-C2-C9-C10 2°; C11-C12-S13-O14 23°; C12-S13-N16-C17 -59°, 0.00
2: O1-C2-N3-C4 3°; C2-N3-C4-C5 84°; O1-C2-C9-C10 2°; C11-C12-S13-O14 5°; C12-S13-N16-C17 77°, 0.99
3: O1-C2-N3-C4 -2°; C2-N3-C4-C5 161°; O1-C2-C9-C10 -1°; C11-C12-S13-O14 -20°; C12-S13-N16-C17 60°, 5.65
4: O1-C2-N3-C4 4°; C2-N3-C4-C5 83°; O1-C2-C9-C10 3°; C11-C12-S13-O14 119°; C12-S13-N16-C17 53°, 6.06
5: O1-C2-N3-C4 3°; C2-N3-C4-C5 80°; O1-C2-C9-C10 1°; C11-C12-S13-O14 15°; C12-S13-N16-C17 -54°, 6.20

**Fc1ccc([C@H]2CCC=C[C@H]2Br)cc1**

1: C4-C5-C6-C7 -25°, 0.00
2: C4-C5-C6-C7 90°, 9.83

**Fc1ccc([C@H]2CCC=C[C@@H]2Br)cc1**

1: C4-C5-C6-C7 -58°, 0.00
2: C4-C5-C6-C7 -92°, 1.28